Electron affinities of radicals, computed (isolated molecules, 298.15 K, ±0.5 kcal/mol)

radical	anion	electron affinity (kcal/mol)
CSC1CCC([NH])CC1	CSC1CCC([NH-])CC1	24.2
CSC1CCC([S])CC1	CSC1CCC([S-])CC1	52.8
FC1CCC([S])CC1	FC1CCC([S-])CC1	52.8